# Computed conformers of CC(C)C(=O)CCC(=O)c1ccc([N+](=O)[O-])cc1 (isolated molecules, atoms numbered as in the SMILES, hydrogens last, machine-learned potential, ±0.1 kcal/mol)

conformer	shape	ΔE (kcal/mol)
1	C1-C2-C4-O5 94°; C2-C4-C6-C7 162°; C4-C6-C7-C8 -67°; C6-C7-C8-O9 -8°; C7-C8-C10-C11 5°	0.00
2	C1-C2-C4-O5 -93°; C2-C4-C6-C7 -163°; C4-C6-C7-C8 68°; C6-C7-C8-O9 11°; C7-C8-C10-C11 -3°	0.00
3	C1-C2-C4-O5 -33°; C2-C4-C6-C7 161°; C4-C6-C7-C8 -69°; C6-C7-C8-O9 -7°; C7-C8-C10-C11 177°	0.04
4	C1-C2-C4-O5 7°; C2-C4-C6-C7 151°; C4-C6-C7-C8 -65°; C6-C7-C8-O9 -3°; C7-C8-C10-C11 -178°	0.29